## Enthalpies of homolysis, calculated (isolated molecules, 298.15 K, ±0.02 eV)

### C#Cc1cccnc1CCO

bond: radicals formed | enthalpy of homolysis (eV)
- C-C: C#Cc1cccnc1[CH2] + [CH2]O | 3.379
- C-H: C#Cc1cccnc1[CH]CO + [H] (hydrogen atom) | 3.873
- C-H: C#Cc1cccnc1C[CH]O + [H] (hydrogen atom) | 4.087
- C-O: C#Cc1cccnc1C[CH2] + [OH] (hydroxyl radical) | 4.222
- C-C: C#Cc1[c]nccc1 + [CH2]CO | 4.496
- O-H: C#Cc1cccnc1CC[O] + [H] (hydrogen atom) | 4.657
- C-H: C#Cc1cc[c]nc1CCO + [H] (hydrogen atom) | 4.689
- C-H: C#Cc1[c]ccnc1CCO + [H] (hydrogen atom) | 4.913
- C-H: C#Cc1c[c]cnc1CCO + [H] (hydrogen atom) | 4.942
- C-H: [C]#Cc1cccnc1CCO + [H] (hydrogen atom) | 5.699
- C-C: [C]#C + OCCc1[c]cccn1 | 6.075

### C=Cc1ccc(OC(C)=O)[nH]1

- C-O: C=Cc1ccc([O])[nH]1 + C[C]=O (acetyl radical) | 2.373
- N-H: C=CC1=CC=C(OC(C)=O)[N]1 + [H] (hydrogen atom) | 3.626
- C-C: C=Cc1ccc(O[C]=O)[nH]1 + [CH3] (methyl radical) | 4.159
- C-H: [CH2]C(=O)Oc1ccc(C=C)[nH]1 + [H] (hydrogen atom) | 4.238
- C-H: C=[C]c1ccc(OC(C)=O)[nH]1 + [H] (hydrogen atom) | 4.524
- C-O: C=Cc1cc[c][nH]1 + CC([O])=O | 4.614
- C-H: [CH]=Cc1ccc(OC(C)=O)[nH]1 + [H] (hydrogen atom) | 4.882
- C-H: C=Cc1[c]cc(OC(C)=O)[nH]1 + [H] (hydrogen atom) | 5.189
- C-H: C=Cc1c[c]c(OC(C)=O)[nH]1 + [H] (hydrogen atom) | 5.243
- C-C: [CH]=C (vinyl radical) + CC(=O)Oc1cc[c][nH]1 | 5.458

### OCc1ccsn1

- C-H: O[CH]c1ccsn1 + [H] (hydrogen atom) | 3.513
- C-O: [OH] (hydroxyl radical) + [CH2]c1ccsn1 | 3.631
- C-C: [CH2]O + [c]1ccsn1 | 4.334
- O-H: [O]Cc1ccsn1 + [H] (hydrogen atom) | 4.608
- C-H: OCc1[c]csn1 + [H] (hydrogen atom) | 5.063
- C-H: OCc1c[c]sn1 + [H] (hydrogen atom) | 5.077

### Cc1nc(S(C)(=O)=O)cs1

- C-S: Cc1nc([S](=O)=O)cs1 + [CH3] (methyl radical) | 3.188
- C-S: Cc1n[c]cs1 + C[S](=O)=O | 3.602
- C-H: [CH2]c1nc(S(C)(=O)=O)cs1 + [H] (hydrogen atom) | 3.901
- C-H: [CH2]S(=O)(=O)c1csc(C)n1 + [H] (hydrogen atom) | 4.539
- C-C: [CH3] (methyl radical) + CS(=O)(=O)c1cs[c]n1 | 4.600
- C-H: Cc1nc(S(C)(=O)=O)[c]s1 + [H] (hydrogen atom) | 5.239

### COCOC(=O)NCCl

- C-Cl: [CH2]NC(=O)OCOC + [Cl] (chlorine atom) | 3.432
- C-O: [CH3] (methyl radical) + [O]COC(=O)NCCl | 3.611
- C-O: C[O] (methoxy radical) + [CH2]OC(=O)NCCl | 3.905
- C-O: [CH2]OC + [O]C(=O)NCCl | 3.994
- C-N: COCOC([NH])=O + [CH2]Cl | 4.184
- C-H: COCOC(=O)N[CH]Cl + [H] (hydrogen atom) | 4.210
- C-H: [CH2]OCOC(=O)NCCl + [H] (hydrogen atom) | 4.245
- C-O: COC[O] + O=[C]NCCl | 4.277
- C-H: CO[CH]OC(=O)NCCl + [H] (hydrogen atom) | 4.313
- C-N: COCO[C]=O + [NH]CCl | 4.389
- N-H: COCOC(=O)[N]CCl + [H] (hydrogen atom) | 4.797

### O=C(F)CC(F)(F)F

- C-C: [CH2]C(=O)F + F[C](F)F | 3.941
- C-C: O=[C]F + [CH2]C(F)(F)F | 4.036
- C-H: O=C(F)[CH]C(F)(F)F + [H] (hydrogen atom) | 4.321
- C-F: O=[C]CC(F)(F)F + [F] (fluorine atom) | 5.172
- C-F: O=C(F)C[C](F)F + [F] (fluorine atom) | 5.447

### C=CCOC=Cc1cccs1

- C-O: [CH2]C=C (allyl radical) + [O]C=Cc1cccs1 | 1.621
- C-H: C=C[CH]OC=Cc1cccs1 + [H] (hydrogen atom) | 3.566
- C-C: [CH]=C (vinyl radical) + [CH2]OC=Cc1cccs1 | 4.248
- C-O: C=CC[O] + [CH]=Cc1cccs1 | 4.361
- C-H: C=CCOC=[C]c1cccs1 + [H] (hydrogen atom) | 4.404
- C-H: C=CCO[C]=Cc1cccs1 + [H] (hydrogen atom) | 4.736
- C-H: C=[C]COC=Cc1cccs1 + [H] (hydrogen atom) | 4.761
- C-H: [CH]=CCOC=Cc1cccs1 + [H] (hydrogen atom) | 4.836
- C-H: C=CCOC=Cc1c[c]cs1 + [H] (hydrogen atom) | 4.990
- C-H: C=CCOC=Cc1[c]ccs1 + [H] (hydrogen atom) | 5.010
- C-H: C=CCOC=Cc1cc[c]s1 + [H] (hydrogen atom) | 5.104
- C-C: [CH]=COCC=C + [c]1cccs1 | 5.316